Enthalpies of homolysis, calculated (isolated molecules, 298.15 K, some bonds left out, machine-learned potential, ±0.4 kcal/mol):

**O=NOCCl**

{"bond": "N-O", "radicals_formed": "[N]=O + [O]CCl", "enthalpy_of_homolysis_kcal_per_mol": 38.6}
{"bond": "C-O", "radicals_formed": "[O]N=O + [CH2]Cl", "enthalpy_of_homolysis_kcal_per_mol": 57.3}
{"bond": "C-Cl", "radicals_formed": "[CH2]ON=O + [Cl]", "enthalpy_of_homolysis_kcal_per_mol": 81.3}

**O=NOCF**

{"bond": "N-O", "radicals_formed": "[N]=O + [O]CF", "enthalpy_of_homolysis_kcal_per_mol": 37.4}
{"bond": "C-O", "radicals_formed": "[O]N=O + [CH2]F", "enthalpy_of_homolysis_kcal_per_mol": 65.7}
{"bond": "C-F", "radicals_formed": "[CH2]ON=O + [F]", "enthalpy_of_homolysis_kcal_per_mol": 114.5}

**O=NOCOC(F)(F)F**

{"bond": "N-O", "radicals_formed": "[N]=O + [O]COC(F)(F)F", "enthalpy_of_homolysis_kcal_per_mol": 39.0}
{"bond": "C-O", "radicals_formed": "[O]N=O + [CH2]OC(F)(F)F", "enthalpy_of_homolysis_kcal_per_mol": 61.8}
{"bond": "C-O", "radicals_formed": "[CH2]ON=O + [O]C(F)(F)F", "enthalpy_of_homolysis_kcal_per_mol": 97.9}
{"bond": "C-O", "radicals_formed": "[O]CON=O + F[C](F)F", "enthalpy_of_homolysis_kcal_per_mol": 101.5}
{"bond": "C-F", "radicals_formed": "O=NOCO[C](F)F + [F]", "enthalpy_of_homolysis_kcal_per_mol": 128.1}

**O=NOCS**

{"bond": "N-O", "radicals_formed": "[N]=O + [O]CS", "enthalpy_of_homolysis_kcal_per_mol": 39.8}
{"bond": "C-O", "radicals_formed": "[O]N=O + [CH2]S", "enthalpy_of_homolysis_kcal_per_mol": 52.6}
{"bond": "C-S", "radicals_formed": "[CH2]ON=O + [SH]", "enthalpy_of_homolysis_kcal_per_mol": 71.7}
{"bond": "S-H", "radicals_formed": "O=NOC[S] + [H]", "enthalpy_of_homolysis_kcal_per_mol": 87.5}

**O=NOCc1ccco1**

{"bond": "N-O", "radicals_formed": "[N]=O + [O]Cc1ccco1", "enthalpy_of_homolysis_kcal_per_mol": 41.7}
{"bond": "C-O", "radicals_formed": "[O]N=O + [CH2]c1ccco1", "enthalpy_of_homolysis_kcal_per_mol": 42.7}
{"bond": "C-C", "radicals_formed": "[CH2]ON=O + [c]1ccco1", "enthalpy_of_homolysis_kcal_per_mol": 108.1}
{"bond": "C-H", "radicals_formed": "O=NO[CH]c1ccco1 + [H]", "enthalpy_of_homolysis_kcal_per_mol": 84.5}
{"bond": "C-H", "radicals_formed": "O=NOCc1[c]cco1 + [H]", "enthalpy_of_homolysis_kcal_per_mol": 120.2}
{"bond": "C-H", "radicals_formed": "O=NOCc1c[c]co1 + [H]", "enthalpy_of_homolysis_kcal_per_mol": 120.1}
{"bond": "C-H", "radicals_formed": "O=NOCc1cc[c]o1 + [H]", "enthalpy_of_homolysis_kcal_per_mol": 120.0}

**C#CCCOO**

{"bond": "C-C", "radicals_formed": "[C]#C + [CH2]COO", "enthalpy_of_homolysis_kcal_per_mol": 125.7}
{"bond": "C-O", "radicals_formed": "C#CC[CH2] + [O]O", "enthalpy_of_homolysis_kcal_per_mol": 71.0}
{"bond": "O-O", "radicals_formed": "C#CCC[O] + [OH]", "enthalpy_of_homolysis_kcal_per_mol": 44.0}
{"bond": "C-H", "radicals_formed": "[C]#CCCOO + [H]", "enthalpy_of_homolysis_kcal_per_mol": 133.3}
{"bond": "C-H", "radicals_formed": "C#C[CH]COO + [H]", "enthalpy_of_homolysis_kcal_per_mol": 90.6}
{"bond": "O-H", "radicals_formed": "C#CCCO[O] + [H]", "enthalpy_of_homolysis_kcal_per_mol": 85.9}

**C=C(C)COO**

{"bond": "C-C", "radicals_formed": "C=[C]COO + [CH3]", "enthalpy_of_homolysis_kcal_per_mol": 100.9}
{"bond": "C-O", "radicals_formed": "[CH2]C(=C)C + [O]O", "enthalpy_of_homolysis_kcal_per_mol": 56.7}
{"bond": "O-O", "radicals_formed": "C=C(C)C[O] + [OH]", "enthalpy_of_homolysis_kcal_per_mol": 44.3}
{"bond": "C-H", "radicals_formed": "[CH]=C(C)COO + [H]", "enthalpy_of_homolysis_kcal_per_mol": 112.4}
{"bond": "C-H", "radicals_formed": "[CH2]C(=C)COO + [H]", "enthalpy_of_homolysis_kcal_per_mol": 88.5}
{"bond": "O-H", "radicals_formed": "C=C(C)CO[O] + [H]", "enthalpy_of_homolysis_kcal_per_mol": 85.9}

**C=CCCOO**

{"bond": "C-C", "radicals_formed": "[CH]=C + [CH2]COO", "enthalpy_of_homolysis_kcal_per_mol": 101.3}
{"bond": "C-O", "radicals_formed": "[CH2]CC=C + [O]O", "enthalpy_of_homolysis_kcal_per_mol": 70.6}
{"bond": "O-O", "radicals_formed": "C=CCC[O] + [OH]", "enthalpy_of_homolysis_kcal_per_mol": 44.4}
{"bond": "C-H", "radicals_formed": "[CH]=CCCOO + [H]", "enthalpy_of_homolysis_kcal_per_mol": 111.6}
{"bond": "C-H", "radicals_formed": "C=[C]CCOO + [H]", "enthalpy_of_homolysis_kcal_per_mol": 108.3}
{"bond": "C-H", "radicals_formed": "C=C[CH]COO + [H]", "enthalpy_of_homolysis_kcal_per_mol": 87.3}
{"bond": "O-H", "radicals_formed": "C=CCCO[O] + [H]", "enthalpy_of_homolysis_kcal_per_mol": 85.5}